Calculated vibrations of OCc1cccc(NCc2ccnc(/C=N\c3cnccn3)c2)c1, C18H17N5O (gas phase, harmonic):

Vibrational wavenumbers, cm⁻¹: 18, 35, 48, 60, 68, 102, 104, 112, 130, 164, 168, 198, 213, 236, 282, 291, 304, 337, 368, 418, 436, 452, 459, 484, 496, 512, 548, 551, 560, 564, 615, 640, 641, 651, 680, 714, 718, 745, 758, 770, 788, 805, 838, 840, 868, 885, 894, 914, 935, 942, 968, 984, 984, 991, 994, 998, 1009, 1012, 1029, 1036, 1069, 1082, 1096, 1120, 1127, 1174, 1179, 1184, 1203, 1214, 1220, 1259, 1270, 1272, 1284, 1304, 1315, 1320, 1344, 1357, 1373, 1386, 1406, 1429, 1438, 1452, 1464, 1483, 1501, 1510, 1513, 1518, 1549, 1567, 1607, 1619, 1643, 1646, 1658, 1724, 2984, 3013, 3081, 3098, 3139, 3166, 3172, 3183, 3184, 3189, 3190, 3191, 3198, 3206, 3236, 3617, 3674
Zero-point energy: 8.912 eV
Entropy at 298.15 K (vibrations below 60 cm^-1 counted as 60): 604.5 J/(mol K)
Rotational constants (GHz): 0.314, 0.232, 0.192